**Computed enthalpies of isomers (gas phase, 298.15 K)**

C16H30B2O5S (±1.4 kJ/mol):

isomer: ΔH relative to the lowest isomer listed (kJ/mol)
CC(=O)[C@@H]1CC[C@@H](C[C@H]2CCCC[C@@H]2B(O)O)SCC[C@@H]1B(O)O: 0.0
CC(=O)[C@@H]1CC[C@@H](C[C@H]2CCCC[C@H]2B(O)O)SCC[C@@H]1B(O)O: 4.6
CC(=O)[C@@H]1CC[C@@H](C[C@H]2CCCC[C@H]2B(O)O)SCC[C@H]1B(O)O: 4.9
CC(=O)[C@@H]1CC[C@@H](C[C@@H]2CCCC[C@H]2B(O)O)SCC[C@H]1B(O)O: 16.3

C13H17BrO (±1 kJ/mol):

COc1ccc([C@H]2CC[C@H](Br)CC2)cc1: 0.0
COc1ccc([C@H]2CC[C@@H](Br)CC2)cc1: 0.2

C13H18O (±1 kJ/mol):

CC(C)(C)C/C(O)=C/c1ccccc1: 0.0
CC(C)(C)C/C(O)=C\c1ccccc1: 9.5

C10H16O2 (±0.9 kJ/mol):

C=C[C@@H](O/C=C/C(C)=O)C(C)C: 0.0
C=C[C@@H](O/C=C\C(C)=O)C(C)C: 5.3

C5H7NOS (±1.5 kJ/mol):

COc1ncsc1C: 0.0
CCOc1ccns1: 22.3
CCOc1cncs1: 24.5
CSCc1cnoc1: 111.0

C16H18O (±1.1 kJ/mol):

C=CC[C@H]1C=C[C@@H](c2ccc(OC)cc2)C=C1: 0.0
C=CC[C@H]1C=C[C@H](c2ccc(OC)cc2)C=C1: 1.2

C5H10F3NO3 (±2 kJ/mol):

NC[C@@H](O)[C@@H](O)COC(F)(F)F: 0.0
CO[C@@](O)(CN)COC(F)(F)F: 10.9
COC(CN)(OC)OC(F)(F)F: 50.7

C6H13ClN2O (±1.9 kJ/mol):

CC(C)(C)NC(=O)NCCl: 0.0
CC(C)CNC(=O)[C@@H](N)Cl: 25.2
CO[C@@]1(NN)CCC[C@@H]1Cl: 209.5